Calculated forces (eV/Å, ±0.009) and positions (Å), distorted molecules. Atoms in the order of the SMILES, hydrogens last

# C[C@@H](CC=O)C[C@H]1CO1

Energy above the relaxed shape: 1.08 eV

21
forces, positions
C 1.89 -0.47 -0.32 1.23 1.79 0.36
C -6.31 5.26 2.89 0.03 0.98 0.12
C 1.01 -1.06 -1.31 -0.39 0.84 -1.28
C -0.12 -0.02 0.35 -1.77 0.34 -1.59
O 0.05 -0.03 -0.07 -2.70 0.34 -0.81
C 1.03 -1.42 -0.06 -0.23 -0.16 1.05
C -0.03 -0.82 0.46 0.68 -1.27 0.61
C 0.13 -0.09 -0.02 0.27 -2.67 0.73
O -0.04 0.08 0.00 0.25 -2.02 -0.54
H 0.76 0.36 0.08 2.04 1.17 -0.03
H -0.24 -0.14 -0.06 1.26 2.74 -0.17
H -0.20 -0.14 -0.05 1.44 2.00 1.41
H 2.11 -1.86 -0.97 -0.90 1.79 0.55
H -0.14 -0.14 -0.77 0.32 0.12 -1.69
H 0.06 0.02 0.21 -0.26 1.75 -1.87
H 0.06 0.07 0.02 -1.92 -0.03 -2.62
H 0.01 0.23 -0.20 -1.26 -0.52 1.02
H 0.03 0.17 -0.16 0.01 0.09 2.08
H -0.02 0.02 0.00 1.74 -1.07 0.61
H -0.01 0.00 0.01 -0.71 -2.89 1.14
H -0.03 -0.01 -0.02 1.02 -3.44 0.83

# CC(C)c1cccc(Oc2ccccc2)c1

Energy above the relaxed shape: 0.55 eV

32
forces, positions
C 0.26 -0.26 -0.07 1.78 -2.32 0.79
C 1.06 -1.02 -1.22 0.30 -2.66 0.96
C 0.13 -0.32 -0.12 -0.23 -3.36 -0.29
C -3.22 0.43 6.56 -0.44 -1.44 1.17
C 0.99 0.21 -2.40 -1.14 -1.30 2.53
C 0.48 -0.94 -0.04 -1.87 -0.16 2.84
C 0.18 0.31 -0.68 -1.97 0.88 1.92
C -0.53 0.45 0.75 -1.34 0.76 0.69
O 0.05 -0.13 -0.06 -1.52 1.78 -0.21
C 0.02 -0.01 0.04 -0.47 2.16 -1.01
C -0.02 0.01 -0.03 -0.79 2.61 -2.28
C 0.00 0.01 -0.03 0.22 3.07 -3.12
C -0.01 -0.01 0.05 1.54 3.09 -2.69
C -0.03 -0.01 0.00 1.85 2.64 -1.41
C 0.00 0.01 -0.03 0.85 2.18 -0.56
C 0.72 0.69 -2.41 -0.62 -0.39 0.37
H 0.03 0.03 0.02 2.36 -3.22 0.58
H -0.01 -0.01 0.00 1.93 -1.63 -0.03
H -0.02 0.01 0.00 2.18 -1.86 1.70
H -0.15 0.25 0.04 0.20 -3.35 1.80
H 0.01 0.01 0.01 -0.13 -2.73 -1.17
H 0.01 0.02 0.02 -1.29 -3.61 -0.18
H -0.01 -0.03 -0.04 0.32 -4.29 -0.47
H 0.07 -0.04 -0.10 -1.06 -2.10 3.25
H 0.01 -0.03 0.01 -2.36 -0.07 3.80
H -0.01 0.02 -0.01 -2.53 1.78 2.14
H 0.01 0.00 0.00 -1.82 2.59 -2.60
H 0.00 -0.01 0.02 -0.03 3.42 -4.11
H 0.01 0.01 -0.02 2.33 3.44 -3.34
H 0.01 0.00 0.01 2.87 2.65 -1.06
H 0.00 0.00 0.01 1.08 1.84 0.44
H -0.06 0.36 -0.28 -0.14 -0.46 -0.60